# Computed bond dissociation enthalpies (gas phase, 298.15 K, ±0.5 kcal/mol)

## CS(=O)C1C2CC21

{"bond": "C-S", "radicals_formed": "[CH3] + O=[S]C1C2CC21", "bond_dissociation_enthalpy_kcal_per_mol": 54.2}
{"bond": "C-S", "radicals_formed": "C[S]=O + [CH]1C2CC12", "bond_dissociation_enthalpy_kcal_per_mol": 54.3}
{"bond": "C-H", "radicals_formed": "[CH2]S(=O)C1C2CC21 + [H]", "bond_dissociation_enthalpy_kcal_per_mol": 101.0}
{"bond": "C-H", "radicals_formed": "CS(=O)[C]1C2CC12 + [H]", "bond_dissociation_enthalpy_kcal_per_mol": 97.6}
{"bond": "C-H", "radicals_formed": "CS(=O)C1[C]2CC21 + [H]", "bond_dissociation_enthalpy_kcal_per_mol": 113.2}
{"bond": "C-H", "radicals_formed": "CS(=O)C1C2[CH]C21 + [H]", "bond_dissociation_enthalpy_kcal_per_mol": 100.5}

## CC(C)CC(=NO)C(N)=O

{"bond": "C-C", "radicals_formed": "[CH3] + C[CH]CC(=NO)C(N)=O", "bond_dissociation_enthalpy_kcal_per_mol": 88.9}
{"bond": "C-C", "radicals_formed": "C[CH]C + [CH2]C(=NO)C(N)=O", "bond_dissociation_enthalpy_kcal_per_mol": 75.5}
{"bond": "C-C", "radicals_formed": "[CH2]C(C)C + NC(=O)[C]=NO", "bond_dissociation_enthalpy_kcal_per_mol": 102.4}
{"bond": "N-O", "radicals_formed": "CC(C)CC(=[N])C(N)=O + [OH]", "bond_dissociation_enthalpy_kcal_per_mol": 62.4}
{"bond": "C-C", "radicals_formed": "CC(C)C[C]=NO + N[C]=O", "bond_dissociation_enthalpy_kcal_per_mol": 94.4}
{"bond": "C-N", "radicals_formed": "CC(C)CC([C]=O)=NO + [NH2]", "bond_dissociation_enthalpy_kcal_per_mol": 102.2}
{"bond": "C-H", "radicals_formed": "[CH2]C(C)CC(=NO)C(N)=O + [H]", "bond_dissociation_enthalpy_kcal_per_mol": 102.4}
{"bond": "C-H", "radicals_formed": "C[C](C)CC(=NO)C(N)=O + [H]", "bond_dissociation_enthalpy_kcal_per_mol": 97.5}
{"bond": "C-H", "radicals_formed": "CC(C)[CH]C(=NO)C(N)=O + [H]", "bond_dissociation_enthalpy_kcal_per_mol": 89.4}
{"bond": "O-H", "radicals_formed": "CC(C)CC(=N[O])C(N)=O + [H]", "bond_dissociation_enthalpy_kcal_per_mol": 84.2}
{"bond": "N-H", "radicals_formed": "CC(C)CC(=NO)C([NH])=O + [H]", "bond_dissociation_enthalpy_kcal_per_mol": 115.3}

## COc1ccc(CCCC(=O)O)cc1

{"bond": "C-O", "radicals_formed": "[CH3] + [O]c1ccc(CCCC(=O)O)cc1", "bond_dissociation_enthalpy_kcal_per_mol": 63.9}
{"bond": "C-O", "radicals_formed": "C[O] + O=C(O)CCCc1cc[c]cc1", "bond_dissociation_enthalpy_kcal_per_mol": 101.8}
{"bond": "C-C", "radicals_formed": "COc1cc[c]cc1 + [CH2]CCC(=O)O", "bond_dissociation_enthalpy_kcal_per_mol": 104.3}
{"bond": "C-C", "radicals_formed": "[CH2]c1ccc(OC)cc1 + [CH2]CC(=O)O", "bond_dissociation_enthalpy_kcal_per_mol": 77.7}
{"bond": "C-C", "radicals_formed": "[CH2]Cc1ccc(OC)cc1 + [CH2]C(=O)O", "bond_dissociation_enthalpy_kcal_per_mol": 87.3}
{"bond": "C-C", "radicals_formed": "[CH2]CCc1ccc(OC)cc1 + O=[C]O", "bond_dissociation_enthalpy_kcal_per_mol": 93.9}
{"bond": "C-O", "radicals_formed": "COc1ccc(CCC[C]=O)cc1 + [OH]", "bond_dissociation_enthalpy_kcal_per_mol": 109.4}
{"bond": "C-H", "radicals_formed": "[CH2]Oc1ccc(CCCC(=O)O)cc1 + [H]", "bond_dissociation_enthalpy_kcal_per_mol": 97.5}
{"bond": "C-H", "radicals_formed": "COc1[c]cc(CCCC(=O)O)cc1 + [H]", "bond_dissociation_enthalpy_kcal_per_mol": 112.5}
{"bond": "C-H", "radicals_formed": "COc1c[c]c(CCCC(=O)O)cc1 + [H]", "bond_dissociation_enthalpy_kcal_per_mol": 112.3}
{"bond": "C-H", "radicals_formed": "COc1ccc([CH]CCC(=O)O)cc1 + [H]", "bond_dissociation_enthalpy_kcal_per_mol": 88.5}
{"bond": "C-H", "radicals_formed": "COc1ccc(C[CH]CC(=O)O)cc1 + [H]", "bond_dissociation_enthalpy_kcal_per_mol": 99.6}
{"bond": "C-H", "radicals_formed": "COc1ccc(CC[CH]C(=O)O)cc1 + [H]", "bond_dissociation_enthalpy_kcal_per_mol": 94.5}
{"bond": "O-H", "radicals_formed": "COc1ccc(CCCC([O])=O)cc1 + [H]", "bond_dissociation_enthalpy_kcal_per_mol": 109.2}

## O=C(F)CCC(=O)c1ccc([N+](=O)[O-])cc1

{"bond": "C-F", "radicals_formed": "O=[C]CCC(=O)c1ccc([N+](=O)[O-])cc1 + [F]", "bond_dissociation_enthalpy_kcal_per_mol": 122.1}
{"bond": "C-C", "radicals_formed": "O=[C]F + [CH2]CC(=O)c1ccc([N+](=O)[O-])cc1", "bond_dissociation_enthalpy_kcal_per_mol": 97.3}
{"bond": "C-C", "radicals_formed": "[CH2]C(=O)F + [CH2]C(=O)c1ccc([N+](=O)[O-])cc1", "bond_dissociation_enthalpy_kcal_per_mol": 81.2}
{"bond": "C-C", "radicals_formed": "[CH2]CC(=O)F + O=[C]c1ccc([N+](=O)[O-])cc1", "bond_dissociation_enthalpy_kcal_per_mol": 85.9}
{"bond": "C-C", "radicals_formed": "O=[C]CCC(=O)F + O=[N+]([O-])c1cc[c]cc1", "bond_dissociation_enthalpy_kcal_per_mol": 98.8}
{"bond": "C-H", "radicals_formed": "O=C(F)[CH]CC(=O)c1ccc([N+](=O)[O-])cc1 + [H]", "bond_dissociation_enthalpy_kcal_per_mol": 95.5}
{"bond": "C-H", "radicals_formed": "O=C(F)C[CH]C(=O)c1ccc([N+](=O)[O-])cc1 + [H]", "bond_dissociation_enthalpy_kcal_per_mol": 93.6}
{"bond": "C-H", "radicals_formed": "O=C(F)CCC(=O)c1[c]cc([N+](=O)[O-])cc1 + [H]", "bond_dissociation_enthalpy_kcal_per_mol": 112.5}
{"bond": "C-H", "radicals_formed": "O=C(F)CCC(=O)c1c[c]c([N+](=O)[O-])cc1 + [H]", "bond_dissociation_enthalpy_kcal_per_mol": 115.7}
{"bond": "C-N", "radicals_formed": "O=C(F)CCC(=O)c1cc[c]cc1 + O=[N+][O-]", "bond_dissociation_enthalpy_kcal_per_mol": 72.2}